**Conformers of C[C@@H]1C[C@H](C=O)CN[C@@H]1C(=O)O, computed (gas phase, atoms numbered as in the SMILES, hydrogens last, ±0.1 kcal/mol)**

conformer: shape | relative energy (kcal/mol)
1: C3-C4-C5-O6 -128°; N8-C9-C10-O11 -114°; C9-C10-O12-H25 -178°; C1 on C2 equatorial; C5 on C4 equatorial; C10 on C9 axial | 0.00
2: C3-C4-C5-O6 5°; N8-C9-C10-O11 -107°; C9-C10-O12-H25 -177°; C1 on C2 equatorial; C5 on C4 equatorial; C10 on C9 axial | 0.77
3: C3-C4-C5-O6 116°; N8-C9-C10-O11 -48°; C9-C10-O12-H25 179°; C1 on C2 equatorial; C5 on C4 equatorial; C10 on C9 axial | 0.88
4: C3-C4-C5-O6 -125°; N8-C9-C10-O11 69°; C9-C10-O12-H25 177°; C1 on C2 equatorial; C5 on C4 equatorial; C10 on C9 axial | 1.76
5: C3-C4-C5-O6 118°; N8-C9-C10-O11 123°; C9-C10-O12-H25 179°; C1 on C2 equatorial; C5 on C4 equatorial; C10 on C9 axial | 2.19